# Computed enthalpies of isomers of C14H19ClOSi (gas phase, 298.15 K, from a machine-learned potential, ±0.7 kcal/mol)

isomer,relative enthalpy (kcal/mol)
C=CO[C@H](/C=C/[Si](C)(C)C)c1ccc(Cl)cc1,39.7
C=C(CO/C=C/[Si](C)(C)C)c1ccc(Cl)cc1,36.7
C[Si](C)(C)[C@H]1CC[C@@H](c2ccc(Cl)cc2)C1=O,0.0